**Conformers of N[C@@H]1C[C@@H]2C[C@@H](N)[C@@H](C(=O)O)C[C@@H]2O1, calculated (isolated molecules, atoms numbered as in the SMILES, hydrogens last, ±0.004 eV)**

conformer: shape, energy above the lowest (eV)
1: H15-N1-C2-C3 59°; C5-C6-N7-H24 -172°; C6-C8-C9-O10 4°; C8-C9-O11-H27 -180°; C3 on C4 equatorial; N7 on C6 axial; C9 on C8 equatorial; O14 on C13 axial; hydrogen bond N7-H···O10 2.27 Å, 0.000
2: H15-N1-C2-C3 61°; C5-C6-N7-H24 55°; C6-C8-C9-O10 74°; C8-C9-O11-H27 179°; C3 on C4 axial; N7 on C6 equatorial; C9 on C8 axial; O14 on C13 equatorial, 0.160
3: H15-N1-C2-C3 178°; C5-C6-N7-H24 59°; C6-C8-C9-O10 75°; C8-C9-O11-H27 178°, 0.160
4: H15-N1-C2-C3 175°; C5-C6-N7-H24 62°; C6-C8-C9-O10 100°; C8-C9-O11-H27 177°; C3 on C4 equatorial; N7 on C6 axial; C9 on C8 equatorial; O14 on C13 axial, 0.161
5: H15-N1-C2-C3 179°; C5-C6-N7-H24 -45°; C6-C8-C9-O10 -38°; C8-C9-O11-H27 177°; hydrogen bond N7-H···O10 2.28 Å, 0.174